A relaxed molecule, calculated positions (Å). Atoms in the order of the SMILES, hydrogens last

atom x y z
C1 2.368 -0.129 0.446
Si2 0.942 -0.345 -0.727
C3 -0.089 -1.826 -0.247
C4 1.537 -0.510 -2.488
C5 -0.152 1.206 -0.644
C6 -0.751 1.354 0.718
O7 -0.152 1.821 1.665
N8 -2.045 0.881 0.844
C9 -2.624 0.680 2.114
F10 -2.316 -0.586 2.610
H11 2.008 0.108 1.446
H12 2.970 -1.038 0.500
H13 3.017 0.687 0.125
H14 0.512 -2.736 -0.291
H15 -0.937 -1.961 -0.922
H16 -0.477 -1.730 0.768
H17 2.112 0.364 -2.794
H18 0.703 -0.624 -3.182
H19 2.180 -1.384 -2.598
H20 0.481 2.072 -0.836
H21 -0.918 1.152 -1.420
H22 -2.447 0.401 0.058
H23 -2.217 1.410 2.805
H24 -3.707 0.733 2.051

Bonds of each atom but hydrogen, with their lengths:
C1: Si2 1.859, H11 1.089, H12 1.092, H13 1.091
Si2: C1 1.859, C3 1.867, C4 1.866, C5 1.900
C3: Si2 1.867, H14 1.091, H15 1.092, H16 1.091
C4: Si2 1.866, H17 1.090, H18 1.091, H19 1.091
C5: Si2 1.900, C6 1.495, H20 1.090, H21 1.092
C6: C5 1.495, O7 1.214, N8 1.383
O7: C6 1.214
N8: C6 1.383, C9 1.410, H22 1.005
C9: N8 1.410, F10 1.394, H23 1.084, H24 1.086
F10: C9 1.394

Double bond: C6=O7

SMILES: C[Si](C)(C)CC(=O)NCF